Computed enthalpies of isomers of C11H14O2Si (isolated molecules, 298.15 K, ±0.6 kcal/mol)

isomer	ΔH relative to the lowest isomer listed (kcal/mol)
C=CO[C@@H](/C=C/[SiH3])Oc1ccccc1	50.0
C=C[C@@H](O/C=C/[SiH3])Oc1ccccc1	48.0
Cc1ccc([C@@H]2C(=O)OC[C@H]2[SiH3])cc1	0.0
O=C1[C@@H]([SiH3])CC[C@H]1Oc1ccccc1	17.3
C#CCCO[SiH2]c1ccc(OC)cc1	32.4
Cc1ccc(CC(=O)C(=O)C[SiH3])cc1	8.0